# Calculated vibrations of CP(C)[C@H]1CCC[C@@H]([C@H](C#N)Nc2nnns2)NC[C@H]1B(O)O, C12H22BN6O2PS (isolated molecules, harmonic)

Harmonic vibrations (cm^-1): 18, 27, 30, 40, 54, 56, 68, 94, 97, 124, 152, 168, 175, 194, 201, 210, 218, 233, 235, 250, 267, 292, 297, 325, 335, 352, 378, 383, 416, 437, 447, 456, 474, 527, 557, 572, 590, 594, 625, 642, 652, 675, 683, 686, 692, 723, 729, 751, 768, 815, 827, 829, 852, 867, 885, 892, 914, 932, 942, 963, 964, 974, 994, 1027, 1036, 1054, 1058, 1069, 1112, 1131, 1151, 1158, 1176, 1180, 1209, 1225, 1243, 1261, 1283, 1294, 1308, 1317, 1318, 1326, 1327, 1335, 1347, 1374, 1376, 1383, 1392, 1406, 1410, 1423, 1432, 1463, 1466, 1476, 1477, 1479, 1480, 1498, 1510, 1511, 1520, 1574, 2286, 2970, 2982, 3010, 3020, 3021, 3026, 3030, 3046, 3054, 3060, 3078, 3090, 3096, 3111, 3115, 3121, 3124, 3171, 3524, 3528, 3842, 3862
Zero-point energy: 953 kJ/mol
Entropy at 298.15 K (vibrations below 60 cm^-1 counted as 60): 688.5 J/(mol K)
Rotational constants (GHz): 0.289, 0.179, 0.147